**Conformers (calculated, isolated molecules, atoms numbered as in the SMILES, hydrogens last, ±0.4 kJ/mol)**

Cc1c[nH]c2cc(N(C)C)ccc12

conformer: shape; ΔE (kJ/mol)
1: C6-C7-N8-C9 154°; 0.0
2: C6-C7-N8-C9 55°; 2.7

Cc1ccc2c(C(N)=O)c[nH]c2c1

conformer: shape | ΔE (kJ/mol)
1: C5-C6-C7-N8 -14°; C6-C7-N8-H19 -23° | 0.0
2: C5-C6-C7-N8 167°; C6-C7-N8-H19 -170° | 1.9